**Conformers (computed, gas phase, atoms numbered as in the SMILES, hydrogens last, ±0.004 eV)**

O=C=C(CBr)c1ccc(C(F)(F)F)cc1:

| conformer | shape | ΔE (eV) |
| --- | --- | --- |
| 1 | C2-C3-C4-Br5 -104°; C2-C3-C6-C7 -5°; C8-C9-C10-F11 44° | 0.000 |
| 2 | C2-C3-C4-Br5 103°; C2-C3-C6-C7 7°; C8-C9-C10-F11 -36° | 0.000 |

O=C=C(CC(=O)O)B(O)O:

| conformer | shape | ΔE (eV) |
| --- | --- | --- |
| 1 | C2-C3-C4-C5 106°; C3-C4-C5-O6 -103°; C4-C5-O7-H13 -177°; C2-C3-B8-O9 -171°; C3-B8-O9-H14 13° | 0.000 |
| 2 | C2-C3-C4-C5 46°; C3-C4-C5-O6 130°; C4-C5-O7-H13 -180°; C2-C3-B8-O9 0°; C3-B8-O9-H14 0° | 0.102 |
| 3 | C2-C3-C4-C5 113°; C3-C4-C5-O6 154°; C4-C5-O7-H13 -178°; C2-C3-B8-O9 1°; C3-B8-O9-H14 -1° | 0.110 |
| 4 | C2-C3-C4-C5 66°; C3-C4-C5-O6 121°; C4-C5-O7-H13 179°; C2-C3-B8-O9 -1°; C3-B8-O9-H14 179° | 0.169 |
| 5 | C2-C3-C4-C5 -62°; C3-C4-C5-O6 -123°; C4-C5-O7-H13 -180°; C2-C3-B8-O9 -179°; C3-B8-O9-H14 -179° | 0.169 |

O=C=C(CC(=O)O)CC(=O)O:

| conformer | shape | ΔE (eV) |
| --- | --- | --- |
| 1 | C2-C3-C4-C5 117°; C3-C4-C5-O6 3°; C4-C5-O7-H14 -179°; C2-C3-C8-C9 116°; C3-C8-C9-O10 4° | 0.000 |
| 2 | C2-C3-C4-C5 108°; C3-C4-C5-O6 -115°; C4-C5-O7-H14 -180°; C2-C3-C8-C9 119°; C3-C8-C9-O10 -5° | 0.053 |
| 3 | C2-C3-C4-C5 -94°; C3-C4-C5-O6 17°; C4-C5-O7-H14 -179°; C2-C3-C8-C9 118°; C3-C8-C9-O10 82° | 0.056 |
| 4 | C2-C3-C4-C5 -83°; C3-C4-C5-O6 28°; C4-C5-O7-H14 -178°; C2-C3-C8-C9 119°; C3-C8-C9-O10 42° | 0.087 |